## Calculated binding of pairs of molecules (isolated molecules, best geometry found, against the relaxed molecules far apart, ±0.1 kcal/mol)

pair: binding energy (kcal/mol) | closest contact
- CCS(N)(=O)=O with F (hydrogen fluoride): 10.5 | O···H 1.70 Å
- CC/C=[N+](/C)[O-] with CC(=O)O (acetic acid): 9.8 | O···H 1.70 Å
- C#C[C@@H]1CC1=O with CC(=O)O (acetic acid): 8.3 | O···H 1.83 Å